**Snake of single atoms of C, H, N and O, C3H3N3O3, calculated**

Start (Å):
C -0.04 0.00 -0.06
N 0.67 1.22 0.07
O 1.72 1.74 -0.15
H 2.72 0.91 0.01
C 3.44 -0.21 0.00
N 4.13 -1.23 -0.01
O 5.17 -1.67 -0.01
H 6.09 -0.76 0.00
C 6.74 0.35 0.03
N 7.64 1.34 0.11
O 8.75 1.65 -0.16
H 9.52 0.63 -0.01

Relaxed: 3 CHNO
Energy released: 783 kJ/mol, ±2%

Relaxed positions (Å):
C -0.82 0.19 0.15
N 0.12 0.88 0.09
O 1.13 1.73 0.00
H 1.94 1.15 0.01
C 3.32 0.00 0.04
N 4.22 -0.73 0.05
O 5.18 -1.62 0.07
H 6.02 -1.09 0.01
C 7.47 0.02 -0.09
N 8.41 0.70 -0.14
O 9.36 1.61 -0.22
H 10.19 1.13 -0.13

* * *

**Spiral of single atoms of H, O and S, H8S10O10**

Start (Å):
S (-0.25, 0.66, 0.05); O (-1.04, -0.01, 0.06); S (0.13, -1.81, 0.10); O (1.28, -1.57, -0.05); H (2.04, -0.79, 0.13); S (2.35, 0.43, 0.08); O (1.96, 1.60, -0.04); H (1.17, 2.42, -0.05); S (0.06, 2.91, 0.01); O (-1.13, 2.75, -0.06); H (-2.15, 2.24, 0.07); S (-2.98, 1.45, -0.01); O (-3.53, 0.25, -0.01); H (-3.50, -1.04, 0.08); S (-2.96, -2.12, 0.08); O (-2.37, -2.99, -0.02); H (-1.29, -3.71, -0.10); S (-0.19, -3.93, 0.07); O (1.02, -3.99, 0.05); H (2.16, -3.72, -0.09); S (3.11, -2.91, 0.01); O (3.94, -2.06, 0.04); H (4.39, -1.17, 0.01); S (4.60, 0.25, 0.07); O (4.52, 1.32, -0.16); H (4.17, 2.53, 0.11); S (3.38, 3.43, -0.04); O (2.51, 4.30, -0.03)

Relaxed: 2 H2S2O2, HS2O2, 3 HSO and SO
Energy released: 10975 kJ/mol, ±2%

Heated to 2200 K, 1.5 ps at each temperature: H2S3O3, 2 H2S2O2, 2 HSO and SO